**Computed effects of one substituent (isolated molecules, 298.15 K, machine-learned potential, ±0.02 eV)**

**Bond dissociation enthalpy**

substituent: molecule; product; bond dissociation enthalpy (eV)
mercapto: Sc1cccc(Cc2ccccc2)c1; Sc1[c]ccc(Cc2ccccc2)c1 + [H]; 4.906
tert-butyl: CC(C)(C)c1cccc(Cc2ccccc2)c1; CC(C)(C)c1[c]ccc(Cc2ccccc2)c1 + [H]; 4.838
cyano: N#Cc1cccc(Cc2ccccc2)c1; N#Cc1[c]ccc(Cc2ccccc2)c1 + [H]; 4.976
fluoro: Fc1cccc(Cc2ccccc2)c1; Fc1[c]ccc(Cc2ccccc2)c1 + [H]; 5.006
cyclopropyl: c1ccc(Cc2cccc(C3CC3)c2)cc1; [c]1ccc(Cc2ccccc2)cc1C1CC1 + [H]; 4.886

substituent: molecule; product; bond dissociation enthalpy (eV)
methylthio: CSCNCN; CSC[N]CN + [H]; 4.136
benzyl: NCNCCc1ccccc1; NC[N]CCc1ccccc1 + [H]; 4.098
hydroxymethyl: NCNCCO; NC[N]CCO + [H]; 4.100
dimethylamino: CN(C)CNCN; CN(C)C[N]CN + [H]; 4.135
chloro: NCNCCl; NC[N]CCl + [H]; 4.314

**Oxime formation with NO**

substituent: molecule; product; reaction enthalpy (eV)
cyano: N#CCC(=O)CCN; N#CCC(CCN)=NO + O; -0.474
sulfooxy: NCCC(=O)COS(=O)(=O)O; NCCC(COS(=O)(=O)O)=NO + O; -0.646
carbamoyl: NCCC(=O)CC(N)=O; NCCC(CC(N)=O)=NO + O; -0.430
methylsulfonyl: CS(=O)(=O)CC(=O)CCN; CS(=O)(=O)CC(CCN)=NO + O; -0.484
ethynyl: C#CCC(=O)CCN; C#CCC(CCN)=NO + O; -0.429